Proton affinities, computed (gas phase, 298.15 K, from a machine-learned potential, ±2 kJ/mol)

CCc1cccc(C(=O)OCBr)c1:

{"ion_formed": "CCc1cccc(C(=[OH+])OCBr)c1", "atom": "O", "proton_affinity_kj_per_mol": 834}

NC(Cl)Oc1ccccc1:

{"ion_formed": "[NH3+]C(Cl)Oc1ccccc1", "atom": "N", "proton_affinity_kj_per_mol": 857}